Reaction energies (computed, isolated molecules, 298.15 K, ±0.5 to 1 kcal/mol)

| reaction | heat of reaction (kcal/mol) |
| --- | --- |
| C=Cc1cc(N)on1 + hydrogen chloride (Cl) -> Nc1cc(CCCl)no1 | -12.9 |
| C=Cc1cc(N)on1 + bromine (BrBr) -> Nc1cc(C(Br)CBr)no1 | -25.2 |
| C=Cc1cc(N)on1 + hydrogen bromide (Br) -> Nc1cc(CCBr)no1 | -14.9 |
| C=Cc1cc(N)on1 + 1,3-butadiene (C=CC=C) -> Nc1cc(C2CC=CCC2)no1 | -38.1 |
| C=Cc1cc(N)on1 + hydrogen chloride (Cl) -> CC(Cl)c1cc(N)on1 | -13.8 |
| C=Cc1cc(N)on1 + hydrogen bromide (Br) -> CC(Br)c1cc(N)on1 | -16.0 |
| C=Cc1cc(N)on1 + hydrogen ([H][H]) -> CCc1cc(N)on1 | -28.8 |
| C=Cc1cc(N)on1 + water (O) -> CC(O)c1cc(N)on1 | -9.6 |
| CC(=O)OCC=NCO -> CC(=O)OCC=NC=O + hydrogen ([H][H]) | 12.8 |
| CC(=O)OCC=NCO + hydrogen ([H][H]) -> CC(=O)OCCNCO | -24.0 |
| CC(=O)OCC=NCO + water (O) -> acetic acid (CC(=O)O) + OCC=NCO | 0.4 |
| CC(=O)OCC=NCO + methane (C) -> C=NCO + ethyl acetate (CCOC(C)=O) | 5.6 |
| CC(=O)OCC=NCO + chlorine (ClCl) -> CC(=O)OCC=NC(O)Cl + hydrogen chloride (Cl) | -33.2 |
| CC(=O)OCC=NCO + chlorine (ClCl) -> CC(=O)OC(Cl)C=NCO + hydrogen chloride (Cl) | -29.1 |
| NCCNCF + methane (C) -> ethylamine (CCN) + CNCF | 5.7 |
| NCCNCF + chlorine (ClCl) -> NCCNC(F)Cl + hydrogen chloride (Cl) | -30.8 |
| NCCNCF + chlorine (ClCl) -> NCC(Cl)NCF + hydrogen chloride (Cl) | -33.5 |
| NCCNCF + methane (C) -> CCNCF + methylamine (CN) | 5.8 |
| CP(C)C1(Sc2cc[nH]c2)CCCCO1 + nitric acid (O[N+](=O)[O-]) -> CP(C)C1(Sc2cc[nH]c2[N+](=O)[O-])CCCCO1 + water (O) | -28.7 |
| CP(C)C1(Sc2cc[nH]c2)CCCCO1 + chlorine (ClCl) -> CP(CCl)C1(Sc2cc[nH]c2)CCCCO1 + hydrogen chloride (Cl) | -27.1 |
| CP(C)C1(Sc2cc[nH]c2)CCCCO1 + nitric acid (O[N+](=O)[O-]) -> CP(C)C1(Sc2c[nH]cc2[N+](=O)[O-])CCCCO1 + water (O) | -28.7 |
| CP(C)C1(Sc2cc[nH]c2)CCCCO1 + chlorine (ClCl) -> CP(C)C1(Sc2cc[nH]c2)CCC(Cl)CO1 + hydrogen chloride (Cl) | -31.7 |
| CP(C)C1(Sc2cc[nH]c2)CCCCO1 + chlorine (ClCl) -> CP(C)C1(Sc2cc[nH]c2Cl)CCCCO1 + hydrogen chloride (Cl) | -27.5 |
| CP(C)C1(Sc2cc[nH]c2)CCCCO1 + hydrogen peroxide (OO) -> CP(C)C1(S(=O)c2cc[nH]c2)CCCCO1 + water (O) | -46.4 |
| CP(C)C1(Sc2cc[nH]c2)CCCCO1 + chlorine (ClCl) -> CP(C)C1(Sc2c[nH]cc2Cl)CCCCO1 + hydrogen chloride (Cl) | -27.2 |
| CCc1cccc(CCCO)c1 + chlorine (ClCl) -> CCc1cccc(CCCO)c1Cl + hydrogen chloride (Cl) | -30.5 |
| CCc1cccc(CCCO)c1 + nitric acid (O[N+](=O)[O-]) -> CCc1cc(CCCO)ccc1[N+](=O)[O-] + water (O) | -29.3 |
| CCc1cccc(CCCO)c1 -> CCc1cccc(CCC=O)c1 + hydrogen ([H][H]) | 17.0 |
| CCc1cccc(CCCO)c1 + methane (C) -> 1-propanol (CCCO) + CCc1cccc(C)c1 | 3.7 |
| CCc1cccc(CCCO)c1 -> C=CCc1cccc(CC)c1 + water (O) | 9.1 |
| CCc1cccc(CCCO)c1 + chlorine (ClCl) -> CCc1cc(Cl)cc(CCCO)c1 + hydrogen chloride (Cl) | -30.1 |
| CCc1cccc(CCCO)c1 + chlorine (ClCl) -> CCc1cccc(C(Cl)CCO)c1 + hydrogen chloride (Cl) | -30.4 |
| CCc1cccc(CCCO)c1 + chlorine (ClCl) -> CCc1cccc(CC(Cl)CO)c1 + hydrogen chloride (Cl) | -32.2 |
| C=CC(NC=Cc1ccc(OC)cc1)C(N)=O + hydrogen bromide (Br) -> C=CC(NC(Br)Cc1ccc(OC)cc1)C(N)=O | -16.6 |
| C=CC(NC=Cc1ccc(OC)cc1)C(N)=O + chlorine (ClCl) -> C=CC(NC=Cc1ccc(OC)c(Cl)c1)C(N)=O + hydrogen chloride (Cl) | -28.5 |
| C=CC(NC=Cc1ccc(OC)cc1)C(N)=O + hydrogen ([H][H]) -> CCC(NC=Cc1ccc(OC)cc1)C(N)=O | -31.7 |
| C=CC(NC=Cc1ccc(OC)cc1)C(N)=O + chlorine (ClCl) -> C=CC(Cl)(NC=Cc1ccc(OC)cc1)C(N)=O + hydrogen chloride (Cl) | -31.2 |
| C=CC(NC=Cc1ccc(OC)cc1)C(N)=O + nitric acid (O[N+](=O)[O-]) -> C=CC(NC=Cc1ccc(OC)c([N+](=O)[O-])c1)C(N)=O + water (O) | -24.2 |
| C=CC(NC=Cc1ccc(OC)cc1)C(N)=O + methane (C) -> C=CCNC=Cc1ccc(OC)cc1 + acetamide (CC(N)=O) | 5.0 |
| C=CC(NC=Cc1ccc(OC)cc1)C(N)=O + bromine (BrBr) -> C=CC(NC(Br)C(Br)c1ccc(OC)cc1)C(N)=O | -29.7 |
| C=CC(NC=Cc1ccc(OC)cc1)C(N)=O + hydrogen chloride (Cl) -> C=CC(NC(Cl)Cc1ccc(OC)cc1)C(N)=O | -14.2 |
| CC(=O)Nc1cccc2cc(C=O)[nH]c12 + methylamine (CN) -> CN=Cc1cc2cccc(NC(C)=O)c2[nH]1 + water (O) | -5.7 |
| CC(=O)Nc1cccc2cc(C=O)[nH]c12 + hydroxylamine (NO) -> CC(=O)Nc1cccc2cc(C=NO)[nH]c12 + water (O) | -12.8 |
| CC(=O)Nc1cccc2cc(C=O)[nH]c12 + water (O) -> CC(=O)Nc1cccc2cc(C(O)O)[nH]c12 | -2.2 |
| CC(=O)Nc1cccc2cc(C=O)[nH]c12 + nitric acid (O[N+](=O)[O-]) -> CC(=O)Nc1cccc2c([N+](=O)[O-])c(C=O)[nH]c12 + water (O) | -28.1 |
| CC(=O)Nc1cccc2cc(C=O)[nH]c12 + nitric acid (O[N+](=O)[O-]) -> CC(=O)Nc1cc([N+](=O)[O-])cc2cc(C=O)[nH]c12 + water (O) | -31.1 |
| CC(=O)Nc1cccc2cc(C=O)[nH]c12 + hydrogen peroxide (OO) -> CC(=O)Nc1cccc2cc(C(=O)O)[nH]c12 + water (O) | -86.3 |
| CC(=O)Nc1cccc2cc(C=O)[nH]c12 + methanol (CO) -> COC(O)c1cc2cccc(NC(C)=O)c2[nH]1 | -7.6 |
| CC(=O)Nc1cccc2cc(C=O)[nH]c12 + chlorine (ClCl) -> CC(=O)Nc1ccc(Cl)c2cc(C=O)[nH]c12 + hydrogen chloride (Cl) | -29.6 |
| COC(S)(Cc1ccc(F)cc1)OC + chlorine (ClCl) -> COC(S)(OC)C(Cl)c1ccc(F)cc1 + hydrogen chloride (Cl) | -26.5 |
| COC(S)(Cc1ccc(F)cc1)OC + methane (C) -> CCc1ccc(F)cc1 + COC(S)OC | 7.4 |
| COC(S)(Cc1ccc(F)cc1)OC + nitric acid (O[N+](=O)[O-]) -> COC(S)(Cc1ccc(F)c([N+](=O)[O-])c1)OC + water (O) | -23.7 |
| COC(S)(Cc1ccc(F)cc1)OC + nitric acid (O[N+](=O)[O-]) -> COC(S)(Cc1ccc(F)cc1[N+](=O)[O-])OC + water (O) | -27.2 |
| COC(S)(Cc1ccc(F)cc1)OC + chlorine (ClCl) -> COC(S)(Cc1ccc(F)cc1Cl)OC + hydrogen chloride (Cl) | -27.7 |
| COC(S)(Cc1ccc(F)cc1)OC + chlorine (ClCl) -> COC(S)(Cc1ccc(F)c(Cl)c1)OC + hydrogen chloride (Cl) | -26.8 |
| COC(S)(Cc1ccc(F)cc1)OC + methane (C) -> COC(C)(S)OC + Cc1ccc(F)cc1 | 3.1 |
| COC(S)(Cc1ccc(F)cc1)OC + chlorine (ClCl) -> COC(S)(Cc1ccc(F)cc1)OCCl + hydrogen chloride (Cl) | -30.2 |